Bond strengths, calculated (isolated molecules, 298.15 K, from a machine-learned potential, ±2 kJ/mol):

CC=C=CC=O:

bond	radicals formed	bond dissociation enthalpy (kJ/mol)
C-C	[CH3] + [CH]=C=CC=O	329
C-C	[CH]=C=CC + [CH]=O	319
C-H	[CH2]C=C=CC=O + [H]	375
C-H	C[C]=C=CC=O + [H]	354
C-H	CC=C=[C]C=O + [H]	385
C-H	CC=C=C[C]=O + [H]	382

N#CC1COC(C(=O)O)C1:

bond	radicals formed	bond dissociation enthalpy (kJ/mol)
C-C	[C]#N + O=C(O)C1C[CH]CO1	488
C-C	N#CC1C[CH]OC1 + O=[C]O	358
C-O	N#CC1COC([C]=O)C1 + [OH]	456
C-H	N#C[C]1COC(C(=O)O)C1 + [H]	377
C-H	N#CC1[CH]OC(C(=O)O)C1 + [H]	403
C-H	N#CC1CO[C](C(=O)O)C1 + [H]	357
O-H	N#CC1COC(C([O])=O)C1 + [H]	464
C-H	N#CC1[CH]C(C(=O)O)OC1 + [H]	418

C=CC(Cl)OC=CC(N)=O:

bond	radicals formed	bond dissociation enthalpy (kJ/mol)
C-C	[CH]=C + NC(=O)C=CO[CH]Cl	418
C-Cl	C=C[CH]OC=CC(N)=O + [Cl]	288
C-O	C=C[CH]Cl + NC(=O)C=C[O]	206
C-O	C=CC([O])Cl + [CH]=CC(N)=O	425
C-C	[CH]=COC(Cl)C=C + N[C]=O	430
C-N	C=CC(Cl)OC=C[C]=O + [NH2]	407
C-H	[CH]=CC(Cl)OC=CC(N)=O + [H]	468
C-H	C=[C]C(Cl)OC=CC(N)=O + [H]	462
C-H	C=C[C](Cl)OC=CC(N)=O + [H]	358
C-H	C=CC(Cl)O[C]=CC(N)=O + [H]	463
C-H	C=CC(Cl)OC=[C]C(N)=O + [H]	467
N-H	C=CC(Cl)OC=CC([NH])=O + [H]	468

CN(C)C1CCCC1CO:

bond	radicals formed	bond dissociation enthalpy (kJ/mol)
C-N	[CH3] + C[N]C1CCCC1CO	326
C-N	C[N]C + OCC1[CH]CCC1	330
C-C	CN(C)C1[CH]CCC1 + [CH2]O	361
C-O	[CH2]C1CCCC1N(C)C + [OH]	404
C-H	[CH2]N(C)C1CCCC1CO + [H]	398
C-H	CN(C)[C]1CCCC1CO + [H]	381
C-H	CN(C)C1[CH]CCC1CO + [H]	404
C-H	CN(C)C1C[CH]CC1CO + [H]	403
C-H	CN(C)C1CC[CH]C1CO + [H]	405
C-H	CN(C)C1CCC[C]1CO + [H]	400
C-H	CN(C)C1CCCC1[CH]O + [H]	386
O-H	CN(C)C1CCCC1C[O] + [H]	447

C#Cc1ncnn1C#N:

bond	radicals formed	bond dissociation enthalpy (kJ/mol)
C-C	[C]#C + N#Cn1[c]ncn1	604
C-N	C#CC1=NC=N[N]1 + [C]#N	440
C-H	[C]#Cc1ncnn1C#N + [H]	565
C-H	C#Cc1n[c]nn1C#N + [H]	500

Cc1nc(C=O)cs1:

bond	radicals formed	bond dissociation enthalpy (kJ/mol)
C-C	[CH3] + O=Cc1cs[c]n1	441
C-C	Cc1n[c]cs1 + [CH]=O	421
C-H	[CH2]c1nc(C=O)cs1 + [H]	375
C-H	Cc1nc([C]=O)cs1 + [H]	386
C-H	Cc1nc(C=O)[c]s1 + [H]	502